Computed heats of reaction (gas phase, 298.15 K, from a machine-learned potential, ±0.03 eV)

reaction: reaction enthalpy (eV), ΔG (eV)
C=Cc1ccc(C)nn1 + CO -> C=Cc1ccc(CO)nn1 + C: -0.260, -0.143
C=Cc1ccc(C=O)nn1 + [H][H] -> C=Cc1ccc(CO)nn1: -0.767, -0.399
OCc1ccc(C2CC=CCC2)nn1 -> C=Cc1ccc(CO)nn1 + C=CC=C: 1.662, 1.020
C=Cc1cc(Cl)c(CO)nn1 + Cl -> C=Cc1ccc(CO)nn1 + ClCl: 1.246, 1.215
C=Cc1cc([N+](=O)[O-])c(CO)nn1 + O -> C=Cc1ccc(CO)nn1 + O[N+](=O)[O-]: 1.050, 0.969
CC(Cl)c1ccc(CO)nn1 -> C=Cc1ccc(CO)nn1 + Cl: 0.626, 0.160
CC(Br)c1ccc(CO)nn1 -> C=Cc1ccc(CO)nn1 + Br: 0.715, 0.243
OCCc1ccc(CO)nn1 -> C=Cc1ccc(CO)nn1 + O: 0.413, -0.088
CC + CSC1CC(C)CO1 -> CCC1COC(SC)C1 + C: -0.116, -0.076
CCC1COC(S(C)=O)C1 + O -> CCC1COC(SC)C1 + OO: 2.240, 2.184
CCC1(Cl)COC(SC)C1 + Cl -> CCC1COC(SC)C1 + ClCl: 1.385, 1.345
CCC1COC(Cl)(SC)C1 + Cl -> CCC1COC(SC)C1 + ClCl: 1.384, 1.353
CC1CC1 + CNCC(C)C -> CC(C)CNCC1CC1 + C: -0.217, -0.122
CC(C)CNCC(C)C -> CC(C)CNCC1CC1 + [H][H]: 1.624, 1.284
CCCCNCC(C)C -> CC(C)CNCC1CC1 + [H][H]: 1.526, 1.197
CC(C)CNCC1CC1Cl + Cl -> CC(C)CNCC1CC1 + ClCl: 1.205, 1.178
CC + CCCNCC1CC1 -> CC(C)CNCC1CC1 + C: -0.193, -0.141
CC(C)CNC(Cl)C1CC1 + Cl -> CC(C)CNCC1CC1 + ClCl: 1.581, 1.557
CSc1cc([N+](=O)[O-])cc(O)n1 + O -> CSc1cccc(O)n1 + O[N+](=O)[O-]: 1.199, 1.138
CSc1nc(O)ccc1Cl + Cl -> CSc1cccc(O)n1 + ClCl: 1.208, 1.176
Oc1cccc(SCCl)n1 + Cl -> CSc1cccc(O)n1 + ClCl: 1.133, 1.096
CSc1ccc([N+](=O)[O-])c(O)n1 + O -> CSc1cccc(O)n1 + O[N+](=O)[O-]: 1.299, 1.214
CSc1ccc(Cl)c(O)n1 + Cl -> CSc1cccc(O)n1 + ClCl: 1.148, 1.126
CS(=O)c1cccc(O)n1 + O -> CSc1cccc(O)n1 + OO: 2.122, 2.054
N#CC(O)(CC1CCC1)CC(O)C(F)(F)F -> O=C(CC1CCC1)CC(O)C(F)(F)F + C#N: 0.488, 0.006
CN=C(CC1CCC1)CC(O)C(F)(F)F + O -> O=C(CC1CCC1)CC(O)C(F)(F)F + CN: 0.076, 0.035
CCC1CCC1 + O=CCC(O)C(F)(F)F -> O=C(CC1CCC1)CC(O)C(F)(F)F + C: -0.463, -0.330
OC(CC1CCC1)CC(O)C(F)(F)F -> O=C(CC1CCC1)CC(O)C(F)(F)F + [H][H]: 0.565, 0.215
ON=C(CC1CCC1)CC(O)C(F)(F)F + O -> O=C(CC1CCC1)CC(O)C(F)(F)F + NO: 0.421, 0.346
O=C(CC(=O)C(F)(F)F)CC1CCC1 + [H][H] -> O=C(CC1CCC1)CC(O)C(F)(F)F: -1.121, -0.694
CCCCCC(=O)CC(O)C(F)(F)F -> O=C(CC1CCC1)CC(O)C(F)(F)F + [H][H]: 1.485, 1.213
CC(=O)CC1CCC1 + CC(O)C(F)(F)F -> O=C(CC1CCC1)CC(O)C(F)(F)F + C: -0.115, 0.057
CCN1CCC(C(C)(C)C)CC1 -> C=CN1CCC(C(C)(C)C)CC1 + [H][H]: 1.091, 0.722
CC(Cl)N1CCC(C(C)(C)C)CC1 -> C=CN1CCC(C(C)(C)C)CC1 + Cl: 0.763, 0.294
CC(Br)N1CCC(C(C)(C)C)CC1 -> C=CN1CCC(C(C)(C)C)CC1 + Br: 0.900, 0.428
C=CN1CCC(C(C)(C)CCl)CC1 + Cl -> C=CN1CCC(C(C)(C)C)CC1 + ClCl: 1.266, 1.230
CC(C)(C)C1CCN(CCO)CC1 -> C=CN1CCC(C(C)(C)C)CC1 + O: 0.248, -0.246
C=CN1CCC(C(C)C)CC1 + CC -> C=CN1CCC(C(C)(C)C)CC1 + C: -0.167, -0.101
CC(C)(C)C1CCN(CCCl)CC1 -> C=CN1CCC(C(C)(C)C)CC1 + Cl: 0.348, -0.113
CC(O)N1CCC(C(C)(C)C)CC1 -> C=CN1CCC(C(C)(C)C)CC1 + O: 0.488, -0.009
CC(O)(Br)Cc1ccc(N)cc1 -> C=C(O)Cc1ccc(N)cc1 + Br: 0.843, 0.340
CC(O)Cc1ccc(N)cc1 -> C=C(O)Cc1ccc(N)cc1 + [H][H]: 1.159, 0.779
Nc1ccc(CC2(O)CC=CCC2)cc1 -> C=C(O)Cc1ccc(N)cc1 + C=CC=C: 1.660, 0.976
C=C(O)Cc1ccc(N)cc1[N+](=O)[O-] + O -> C=C(O)Cc1ccc(N)cc1 + O[N+](=O)[O-]: 1.303, 1.199
C=C(O)Cc1ccc(N)c([N+](=O)[O-])c1 + O -> C=C(O)Cc1ccc(N)cc1 + O[N+](=O)[O-]: 1.408, 1.328
C=C(O)C(Cl)c1ccc(N)cc1 + Cl -> C=C(O)Cc1ccc(N)cc1 + ClCl: 1.229, 1.184
C=C(O)Cc1ccc(N)cc1Cl + Cl -> C=C(O)Cc1ccc(N)cc1 + ClCl: 1.296, 1.261
C=C(C)O + Cc1ccc(N)cc1 -> C=C(O)Cc1ccc(N)cc1 + C: -0.113, 0.002
CC(CC(O)C(F)(F)F)=NO + O -> CC(=O)CC(O)C(F)(F)F + NO: 0.455, 0.382
CC(O)(O)CC(O)C(F)(F)F -> CC(=O)CC(O)C(F)(F)F + O: 0.282, -0.260
CC(=O)C(Cl)C(O)C(F)(F)F + Cl -> CC(=O)CC(O)C(F)(F)F + ClCl: 1.025, 0.973
CN=C(C)CC(O)C(F)(F)F + O -> CC(=O)CC(O)C(F)(F)F + CN: 0.095, 0.036
O=C(CCl)CC(O)C(F)(F)F + Cl -> CC(=O)CC(O)C(F)(F)F + ClCl: 1.012, 0.958
CC=O + CCC(O)C(F)(F)F -> CC(=O)CC(O)C(F)(F)F + C: -0.437, -0.346
COC(C)(O)CC(O)C(F)(F)F -> CC(=O)CC(O)C(F)(F)F + CO: 0.372, -0.242
CC(=O)CC(=O)C(F)(F)F + [H][H] -> CC(=O)CC(O)C(F)(F)F: -1.147, -0.749